Computed molecules in contact (gas phase, best geometry found, against the relaxed molecules far apart, ±0.4 kJ/mol):

pair	interaction energy (kJ/mol)	closest contact
C[N+](=O)[O-] (nitromethane) with FF (fluorine)	-5.9	O···F 2.69 Å
C#CC#[N+][O-] with c1ccoc1 (furan)	-13.8	N···C 3.25 Å
C=COCCO with CF (fluoromethane)	-15.0	O···H 2.44 Å
C#C[C@@H]1CCO1 with c1ccoc1 (furan)	-18.8	O···H 2.36 Å
CN(C)C (trimethylamine) with C=O (formaldehyde)	-21.4	H···O 2.65 Å
N#CCC=O with O=c1cccc[nH]1 (2-pyridone)	-50.7	N···H 2.09 Å

9
C[N+](=O)[O-] and FF, interaction energy -5.9 kJ/mol
C 0.0502 -0.9809 0.1379
N 1.2494 -0.1337 -0.0878
O 2.3000 -0.5074 0.4061
O 1.0959 0.8941 -0.7300
H -0.4239 -0.6147 1.0431
H 0.3856 -2.0015 0.2671
H -0.6099 -0.8568 -0.7107
F -2.6796 2.3027 0.0129
F -1.3677 1.8983 -0.3387

15
C#CC#[N+][O-] and c1ccoc1, interaction energy -13.8 kJ/mol
C 2.5285 2.0629 -0.1331
C 1.5188 1.8183 0.4857
C 0.3826 1.5390 1.1789
N -0.5916 1.2673 1.7547
O -1.6009 0.9779 2.3417
H 3.4136 2.2718 -0.6811
C -1.6134 -0.8226 -0.5083
C -0.7757 -1.6553 0.3024
C 0.4469 -1.6362 -0.2809
O 0.4370 -0.8558 -1.3945
C -0.8275 -0.3693 -1.5141
H -2.6506 -0.5887 -0.3508
H -1.0491 -2.1824 1.1985
H 1.3853 -2.1013 -0.0437
H -1.0040 0.2744 -2.3554

19
C=COCCO and CF, interaction energy -15.0 kJ/mol
C 2.6618 -0.9864 1.0446
C 2.4187 0.3243 1.0686
O 1.4999 1.0047 0.3426
C 0.6853 0.2267 -0.5264
C -0.2973 1.1792 -1.1544
O -1.1277 1.7850 -0.1784
H 3.4347 -1.3736 1.6883
H 2.1269 -1.6786 0.4152
H 2.9708 0.9992 1.7064
H 1.3041 -0.2532 -1.2894
H 0.1617 -0.5419 0.0443
H 0.2423 1.9378 -1.7271
H -0.9497 0.6283 -1.8278
H -0.5432 2.1952 0.4639
C -2.9664 -1.0591 0.0317
F -2.0388 -1.5943 -0.8564
H -2.8722 -1.5831 0.9794
H -2.7510 -0.0018 0.1571
H -3.9599 -1.2082 -0.3823